# Calculated conformers (isolated molecules, atoms numbered as in the SMILES, hydrogens last, ±0.4 kJ/mol)

## O=C(/C=C/[C@H](O)CF)C1CC1

conformer	shape	ΔE (kJ/mol)
1	O1-C2-C3-C4 165°; C3-C4-C5-O6 -149°; C4-C5-O6-H15 -171°; C4-C5-C7-F8 176°; O1-C2-C9-C10 -39°	0.0
2	O1-C2-C3-C4 1°; C3-C4-C5-O6 -119°; C4-C5-O6-H15 -69°; C4-C5-C7-F8 64°; O1-C2-C9-C10 33°	4.3
3	O1-C2-C3-C4 0°; C3-C4-C5-O6 -3°; C4-C5-O6-H15 -74°; C4-C5-C7-F8 68°; O1-C2-C9-C10 -145°	5.6
4	O1-C2-C3-C4 6°; C3-C4-C5-O6 -115°; C4-C5-O6-H15 -70°; C4-C5-C7-F8 64°; O1-C2-C9-C10 -145°	11.5
5	O1-C2-C3-C4 -4°; C3-C4-C5-O6 133°; C4-C5-O6-H15 159°; C4-C5-C7-F8 -70°; O1-C2-C9-C10 -36°	12.4

## O=C(/C=C\[C@H](O)CF)C1CC1

conformer	shape	ΔE (kJ/mol)
1	O1-C2-C3-C4 17°; C3-C4-C5-O6 -66°; C4-C5-O6-H15 69°; C4-C5-C7-F8 -57°; O1-C2-C9-C10 35°; hydrogen bond O6-H···O1 1.89 Å	0.0
2	O1-C2-C3-C4 17°; C3-C4-C5-O6 -70°; C4-C5-O6-H15 72°; C4-C5-C7-F8 -169°; O1-C2-C9-C10 37°; hydrogen bond O6-H···O1 1.96 Å	6.8
3	O1-C2-C3-C4 -15°; C3-C4-C5-O6 -152°; C4-C5-O6-H15 -77°; C4-C5-C7-F8 64°; O1-C2-C9-C10 147°	11.5